**Geometry, calculated (isolated molecules, Å, at the energy minimum)**

COC[C@@H]1[C@@H](S)CN[C@](OC)(C(C)C)[C@@]1(F)CCO, C13H26FNO3S

45
COC[C@@H]1[C@@H](S)CN[C@](OC)(C(C)C)[C@@]1(F)CCO C13H26FNO3S
H -0.936 -0.199 -3.477
H 0.847 3.539 3.650
H 2.711 -2.427 -2.346
S -3.578 1.756 0.469
C 2.077 1.198 0.284
C -0.946 1.277 2.142
C -2.476 -0.212 -1.085
H -1.905 1.712 2.434
N -1.483 -1.236 -1.360
H 0.819 -0.381 -3.668
O 2.945 1.821 1.218
C 2.265 -1.666 -1.705
H 2.696 0.899 -0.556
F -0.452 -1.425 1.199
H -3.461 -0.632 -1.292
C -1.015 0.805 0.692
C 1.384 -0.011 0.916
H -2.747 -0.424 1.046
H -0.887 3.216 3.860
H 0.380 -2.288 -2.452
H 0.106 1.241 -3.599
C 0.032 0.227 -3.217
H -0.751 0.430 2.811
H 1.287 0.192 1.981
H -0.761 1.649 0.049
H -1.696 -2.089 -0.862
C -0.116 -0.831 -1.059
H -4.676 1.076 0.118
C 0.693 -3.264 -0.600
H 1.133 -3.102 0.381
H 1.346 1.915 -0.087
H 2.366 2.207 1.882
H 1.234 -4.077 -1.084
H -0.333 -3.597 -0.452
H 2.837 -1.654 -0.780
C 0.794 -2.017 -1.478
H 2.004 -0.901 0.836
H 0.308 1.985 4.330
O 0.066 2.261 2.288
H 2.389 -0.701 -2.191
O 0.189 0.331 -1.810
H -2.325 0.617 -1.778
C 0.079 2.772 3.605
C -2.432 0.341 0.334
C -0.012 -0.335 0.412

Rotational constants (GHz): 0.404, 0.318, 0.229

CC(=O)N/C=C(/C)CCl, C6H10ClNO

19
CC(=O)N/C=C(/C)CCl C6H10ClNO
C -0.815 -1.031 -1.648
C 2.078 2.569 0.427
H -1.796 -2.271 1.453
H 1.481 3.433 0.718
H 0.399 1.050 -0.714
H -1.579 -3.221 -0.020
H 2.125 2.530 -0.660
C -0.183 -0.403 0.643
H 3.075 2.690 0.836
H -1.269 -1.866 -2.170
C -0.903 -1.188 -0.167
H 0.210 -0.909 -1.986
N 0.603 0.653 0.188
O 1.673 0.969 2.161
C -1.833 -2.233 0.367
Cl -1.689 0.444 -2.238
H -0.172 -0.525 1.716
C 1.457 1.333 1.024
H -2.862 -2.022 0.069

Rotational constants (GHz): 1.954, 0.773, 0.581

CC(=O)N/C=C(\C)CCl, C6H10ClNO

19
CC(=O)N/C=C(\C)CCl C6H10ClNO
H -0.977 -0.742 -1.223
C -0.542 -0.220 -0.383
H -1.303 0.935 2.577
H 1.360 0.146 0.371
H 3.283 -2.085 -0.533
Cl -3.334 2.162 -0.119
H -3.309 0.218 1.176
N 0.842 -0.347 -0.333
C 3.029 -1.149 -1.028
C -0.762 1.219 1.673
O 0.985 -1.720 -2.133
C -1.289 0.464 0.492
H 3.392 -0.322 -0.422
H -0.902 2.291 1.536
H -3.065 -0.137 -0.548
H 0.295 1.037 1.857
H 3.519 -1.137 -1.997
C -2.761 0.496 0.279
C 1.538 -1.109 -1.242

Rotational constants (GHz): 3.307, 0.518, 0.476

O=Cc1ccc(C2CC2)nc1, C9H9NO

20
O=Cc1ccc(C2CC2)nc1 C9H9NO
C 1.090 2.577 0.845
H -0.703 -1.950 -2.442
H -0.680 1.958 1.999
C -0.184 -2.205 -0.377
H -0.564 0.554 -2.287
H 1.575 3.484 0.521
C -0.370 -0.074 -1.429
N 0.217 -0.206 0.897
H -0.864 3.579 1.161
H 0.352 -2.093 1.699
C 0.142 -1.532 0.795
C -0.447 -1.448 -1.520
C 0.052 1.984 -0.080
H 1.707 1.864 1.370
H -0.165 2.531 -0.985
O -0.522 -4.334 -1.368
C -0.350 2.633 1.224
H -0.010 -4.164 0.571
C -0.243 -3.675 -0.392
C -0.035 0.517 -0.201

Rotational constants (GHz): 4.053, 0.569, 0.519

C=C/N=C/C=C/S, C5H7NS

14
C=C/N=C/C=C/S C5H7NS
H 4.066 0.826 -0.243
H 2.201 -1.871 -0.322
N -0.873 0.545 0.109
C -3.220 0.867 0.318
H 1.656 1.147 -0.031
C -2.176 0.048 0.167
H -4.225 0.477 0.365
H -3.066 1.933 0.396
H -0.147 -1.390 -0.101
C 1.452 0.086 -0.103
C 2.435 -0.815 -0.253
H -2.314 -1.030 0.087
S 4.144 -0.505 -0.357
C 0.066 -0.317 -0.032

Rotational constants (GHz): 22.923, 0.608, 0.592